Isomers (computed, gas phase, 298.15 K, machine-learned potential, ±1.8 kJ/mol):

**C7H10FN5O2**

isomer: enthalpy above the lowest of these (kJ/mol)
COc1cc(CN(/C=N\O)CF)nnn1: 10.6
COc1cc(CN(/C=N/O)CF)nnn1: 0.0

**C7H14N2O**

C=C[C@@H](O/C=C\N)N(C)C: 143.9
C=C[C@@H](OC(C)=N)N(C)C: 68.6
C1C[C@@H]2CNCO[C@H]2CN1: 0.0

**C15H15F3**

C=C[C@@H]1CCC=C[C@@H]1c1ccc(C(F)(F)F)cc1: 3.8
C=C[C@@H]1CCC=C[C@H]1c1ccc(C(F)(F)F)cc1: 0.0

**C6H8N2O**

C=CCC(=O)CC=[N+]=[N-]: 181.3
CC/C=N/C(=O)CC#N: 0.0

**C6H14O2SSi**

CS(=O)(=O)[SiH2]CC1CCC1: 254.0
C[S@@](=O)CO[SiH2]C1CCC1: 221.5
CSCC(=O)O[C@@H](C)C[SiH3]: 137.7
C[S@@](=O)C(=O)C[Si](C)(C)C: 104.0
C[Si](C)(C)CC(=O)[C@@H](O)S: 34.1
C[Si](C)(C)CC(=O)OCS: 0.0

**C7H10O4**

O=C(C[C@@H]1CO1)OC[C@H]1CO1: 303.8
CC#CCOC(=O)OCOC: 263.5
O=C(CCO)CC(=O)[C@@H]1CO1: 229.4
C=C(CO/C=C\O)C(=O)OC: 224.5
COC(=O)CCC(=O)[C@@H]1CO1: 177.5
O=C/C=C/C(=O)OCCCO: 151.3
CC#CCC(O)(O)CC(=O)O: 132.5
CC(=O)/C=C/C(=O)OCCO: 125.8
CO[C@@H]1C[C@@H](C(C)=O)C(=O)O1: 66.7
CCC(=O)/C=C(\O)OC(C)=O: 43.9
O=C(O)C(C(=O)O)C1CCC1: 40.1
O=C(O)[C@@H]1CCC(=O)[C@@H](O)C1: 0.0